Computed binding of pairs of molecules (gas phase, best geometry found, against the relaxed molecules far apart, ±0.1 kcal/mol)

| pair | energy gained on contact (kcal/mol) |
| --- | --- |
| N#C[C@@H](Br)CF with CNC(C)=O | 8.7 |
| O=C1CCCC1 with CO | 7.1 |
| C[C@@H](O)CN with CO | 8.9 |
| C=C=C[N+](=O)[O-] with C | 1.6 |
| COCCCN with COC=O | 4.2 |
| CC(C)=O with OCCO | 7.5 |
| C=CC with CNC(C)=O | 4.0 |
| C[SiH2]C(C)C with Br | 2.5 |

21
N#C[C@@H](Br)CF and CNC(C)=O, energy gained on contact 8.7 kcal/mol
N 0.338 1.613 2.251
C 0.699 1.851 1.178
C 1.183 2.130 -0.166
Br 1.299 4.057 -0.408
C 2.532 1.474 -0.393
F 2.917 1.685 -1.696
H 0.468 1.761 -0.893
H 3.286 1.900 0.267
H 2.420 0.404 -0.229
C -2.283 -1.097 -1.553
N -1.850 -1.561 -0.253
C -0.626 -1.253 0.226
C -0.297 -1.758 1.604
O 0.168 -0.592 -0.434
H -1.535 -1.345 -2.301
H -3.221 -1.583 -1.805
H -2.427 -0.017 -1.561
H -2.488 -2.064 0.334
H -0.174 -0.899 2.262
H 0.652 -2.288 1.561
H -1.061 -2.418 2.009

20
O=C1CCCC1 and CO, energy gained on contact 7.1 kcal/mol
O 0.551 -0.778 -1.186
C 0.060 0.267 -0.819
C -0.309 1.425 -1.728
C -0.590 2.582 -0.770
C -1.151 1.886 0.477
C -0.285 0.635 0.612
H 0.466 1.599 -2.470
H -1.217 1.131 -2.261
H -1.269 3.324 -1.185
H 0.343 3.088 -0.518
H -2.190 1.601 0.301
H -1.127 2.518 1.362
H 0.659 0.866 1.113
H -0.727 -0.206 1.141
C 1.228 -3.648 1.111
O 0.728 -2.329 1.188
H 1.239 -4.052 2.120
H 0.597 -4.289 0.491
H 2.247 -3.676 0.719
H 0.747 -1.944 0.301

20
C[C@@H](O)CN and CO, energy gained on contact 8.9 kcal/mol
C 0.729 2.520 0.994
C 0.346 1.181 0.407
O 0.666 0.170 1.352
C -1.140 1.136 0.076
N -1.541 -0.225 -0.304
H 0.454 3.334 0.322
H 1.801 2.561 1.174
H 0.217 2.666 1.945
H 0.911 1.001 -0.513
H 0.910 -0.616 0.844
H -1.703 1.505 0.940
H -1.339 1.803 -0.764
H -1.613 -0.780 0.541
H -2.461 -0.214 -0.721
C 0.744 -3.017 -1.084
O 0.853 -1.627 -0.842
H 1.718 -3.461 -0.900
H 0.017 -3.490 -0.420
H 0.460 -3.222 -2.118
H -0.030 -1.223 -0.930